**Tautomers, calculated (isolated molecules, 298.15 K, ±0.04 eV)**

tautomer A: tautomer B | ΔH (A to B) (eV) | ΔG (A to B) (eV)
c1cc(CCc2ncoc2Nc2ncno2)c2ccsc2c1: c1cc(CCc2ncoc2N=c2nc[nH]o2)c2ccsc2c1 | 0.812 | 0.825
c1cc(CCc2ncoc2Nc2ncno2)c2ccsc2c1: c1cc(CCc2ncoc2N=c2[nH]cno2)c2ccsc2c1 | 0.305 | 0.310
c1cc(CCc2nnc3c(n2)CCNCC3)cnn1: C1=CC(=CC=C2N=C3CCNCCC3=NN2)C=NN1 | 0.989 | 0.911
c1cc(CCc2nnc3c(n2)CCNCC3)cnn1: C(=Cc1ccnnc1)C1=NNC2=C(CCNCC2)N1 | 0.982 | 0.949
c1cc(CCc2nnc3c(n2)CCNCC3)cnn1: C1=CC(=CCc2nnc3c(n2)CCNCC3)C=NN1 | 0.565 | 0.541
c1cc(CCc2nnc3c(n2)CCNCC3)cnn1: C(Cc1ccnnc1)=C1N=C2CCNCCC2=NN1 | 0.749 | 0.731
c1cc(CNc2cncc3nocc23)cs1: c1cc(CN=c2cncc3[nH]occ2-3)cs1 | 1.334 | 1.334
c1cc(CNc2ncc3c4c(cnc3n2)NCC4)ns1: C1=Nc2[nH]c(=NCc3ccsn3)ncc2C2=CCNC12 | 1.743 | 1.709
c1cc(CNc2ncc3c4c(cnc3n2)NCC4)ns1: C1=c2c(cnc3c2=CNC(=NCc2ccsn2)N3)NC1 | 1.064 | 1.048
c1cc(CNc2ncc3c4c(cnc3n2)NCC4)ns1: C1=c2c(cnc3c2=CN=C(NCc2ccsn2)N3)NC1 | 0.890 | 0.836
c1cc(CNc2ncc3c4c(cnc3n2)NCC4)ns1: c1cc(CN=c2ncc3c4c(cnc3[nH]2)NCC4)ns1 | 0.474 | 0.451
c1cc(CNc2nnsn2)c2ncsc2c1: c1cc(CN=c2nns[nH]2)c2ncsc2c1 | 1.037 | 1.048
c1cc(Cc2nc[nH]n2)c2c[nH]nc2c1: C(c1ncn[nH]1)=c1cccc2c1=CNN2 | 1.465 | 1.465
c1cc(Cc2nc[nH]n2)c2c[nH]nc2c1: C1=NNC(=Cc2cccc3n[nH]cc23)N1 | 1.008 | 0.996
c1cc(Cc2nc[nH]n2)c2c[nH]nc2c1: C(c1nnc[nH]1)=c1cccc2c1=CNN2 | 1.682 | 1.682
c1cc(Cc2nc[nH]n2)c2c[nH]nc2c1: c1cc(Cc2ncn[nH]2)c2c[nH]nc2c1 | -0.054 | -0.059